## Heats of reaction (calculated, gas phase, 298.15 K, ±0.5 to 1.3 kcal/mol)

reaction	type	reaction enthalpy (kcal/mol)	Gibbs energy of reaction (kcal/mol)
CCCC(=O)c1cccc(-c2ccccc2)c1 + [H][H] -> CCCC(O)c1cccc(-c2ccccc2)c1	hydrogenation of the C=O bond	-12.5	-3.6
CCCC(=O)c1cccc(-c2ccccc2)c1 + ClCl -> O=C(CCCCl)c1cccc(-c2ccccc2)c1 + Cl	chlorination of a saturated carbon	-29.7	-28.3
COC(=O)C(C)CC=O + CN -> CN=CCC(C)C(=O)OC + O	imine formation with methylamine	-5.1	-3.6
COC(=O)C(C)CC=O + O -> CC(CC=O)C(=O)O + CO	hydrolysis of the C(=O)-O bond	5.2	3.9
OCC1C=CC=CC=C1 + BrBr -> OCC1C=CC(Br)C(Br)C=C1	addition of bromine to the C=C bond	-17.4	-6.4
OCC1C=CC=CC=C1 + [H][H] -> OCC1C=CCCC=C1	hydrogenation of the C=C bond	-17.4	-9.0
COCc1ccnc(O)c1 + C -> COC + Cc1ccnc(O)c1	exchange of groups with methane	3.8	1.5
COCc1ccnc(O)c1 + ClCl -> COCc1ccnc(O)c1Cl + Cl	chlorination of the aromatic ring	-27.7	-27.3
CP(C)c1cscn1 + ClCl -> CP(CCl)c1cscn1 + Cl	chlorination of a saturated carbon	-26.4	-25.6
CP(C)c1cscn1 + ClCl -> CP(C)c1ncsc1Cl + Cl	chlorination of the aromatic ring	-23.2	-22.7
C#Cc1cc2nc([N+](=O)[O-])nnc2cc1CCc1ccc(O)nn1 + C -> C#Cc1cc2nc([N+](=O)[O-])nnc2cc1CC + Cc1ccc(O)nn1	exchange of groups with methane	4.0	-0.1
C#Cc1cc2nc([N+](=O)[O-])nnc2cc1CCc1ccc(O)nn1 + O[N+](=O)[O-] -> C#Cc1c(CCc2ccc(O)nn2)cc2nnc([N+](=O)[O-])nc2c1[N+](=O)[O-] + O	nitration of the aromatic ring with nitric acid	-19.2	-17.9
CCc1csc(C=O)n1 + [H][H] -> CCc1csc(CO)n1	hydrogenation of the C=O bond	-16.6	-8.3
CCc1csc(C=O)n1 + ClCl -> O=Cc1nc(CCCl)cs1 + Cl	chlorination of a saturated carbon	-28.6	-27.8
CSCC(=O)c1cccc(Cc2ccccc2)c1 + C -> CC(=O)c1cccc(Cc2ccccc2)c1 + CSC	exchange of groups with methane	3.0	0.6
CSCC(=O)c1cccc(Cc2ccccc2)c1 + ClCl -> O=C(CSCCl)c1cccc(Cc2ccccc2)c1 + Cl	chlorination of a saturated carbon	-26.8	-25.6
CC(C)C1CC(Br)C(=O)O1 + N -> CC(C)C1CC(N)C(=O)O1 + Br	exchange of bromine for amino	1.1	1.5
CC(C)C1CC(Br)C(=O)O1 + C -> CC + CCC1CC(Br)C(=O)O1	exchange of groups with methane	4.4	3.3
CN(C)C(O)C(=O)OCBr + C -> CC(O)N(C)C + O=COCBr	exchange of groups with methane	9.6	7.0
CN(C)C(O)C(=O)OCBr + ClCl -> CN(CCl)C(O)C(=O)OCBr + Cl	chlorination of a saturated carbon	-29.0	-28.6
CCC1CNC1=O + ClCl -> CCC1(Cl)CNC1=O + Cl	chlorination of a saturated carbon	-29.3	-28.5
CCC1CNC1=O + C -> CC + CC1CNC1=O	exchange of groups with methane	2.8	2.0
CS(=O)(=O)COc1cccc(Br)c1 + O[N+](=O)[O-] -> CS(=O)(=O)COc1cc(Br)cc([N+](=O)[O-])c1 + O	nitration of the aromatic ring with nitric acid	-28.2	-26.7
CS(=O)(=O)COc1cccc(Br)c1 + ClCl -> CS(=O)(=O)C(Cl)Oc1cccc(Br)c1 + Cl	chlorination of a saturated carbon	-26.7	-26.1